**Calculated bonds broken and formed (gas phase, 298.15 K, bond dissociation enthalpies in kJ/mol, ±2 kJ/mol)**

CCc1cc(C(C)C)no1 + ClCl → CC(C)c1cc(CCl)on1 + CCl: ΔH -71.8 kJ/mol
  broken: C-C in CCc1cc(C(C)C)no1 325.1, Cl-Cl in ClCl 242.0
  formed: C-Cl in CC(C)c1cc(CCl)on1 289.2, C-Cl in CCl 349.7